# Computed conformers (gas phase, atoms numbered as in the SMILES, hydrogens last, from a machine-learned potential, ±0.4 kJ/mol)

## COC(=O)[C@@H]1CS[C@H]2Oc3oncc3[C@H]21

| conformer | shape | energy above the lowest (kJ/mol) |
| --- | --- | --- |
| 1 | C1-O2-C3-O4 -2°; O2-C3-C5-C6 -54° | 0.00 |
| 2 | C1-O2-C3-O4 1°; O2-C3-C5-C6 130° | 4.22 |
| 3 | C1-O2-C3-O4 -1°; O2-C3-C5-C6 -179° | 11.48 |

## O=[N+]([O-])c1cc(S(=O)(=O)N[C@@H]2CC[C@@H]3CCC[C@@H]32)n[nH]1

| conformer | shape | energy above the lowest (kJ/mol) |
| --- | --- | --- |
| 1 | O1-N2-C4-C5 0°; C5-C6-S7-O8 -1°; C6-S7-N10-C11 -61°; S7-N10-C11-C12 -144° | 0.00 |
| 2 | O1-N2-C4-C5 0°; C5-C6-S7-O8 147°; C6-S7-N10-C11 -72°; S7-N10-C11-C12 -152° | 1.58 |
| 3 | O1-N2-C4-C5 1°; C5-C6-S7-O8 26°; C6-S7-N10-C11 -62°; S7-N10-C11-C12 -96° | 3.28 |
| 4 | O1-N2-C4-C5 0°; C5-C6-S7-O8 -127°; C6-S7-N10-C11 -69°; S7-N10-C11-C12 -159° | 4.03 |
| 5 | O1-N2-C4-C5 0°; C5-C6-S7-O8 -139°; C6-S7-N10-C11 70°; S7-N10-C11-C12 -163° | 4.64 |